**Isomers (calculated, gas phase, 298.15 K, from a machine-learned potential, ±1.3 kJ/mol)**

**C14H17ClN2O3**

isomer: ΔH relative to the lowest isomer listed (kJ/mol)
O=[N+]([O-])[C@H]1C[C@H]2CCC[C@@H](OCc3ccncc3)[C@]21Cl: 0.0
O=[N+]([O-])[C@H]1C[C@H]2CCC[C@H](OCc3ccncc3)[C@@]21Cl: 32.1
O=[N+]([O-])[C@H]1C[C@H]2CCC[C@@H](OCc3ccncc3)[C@@]21Cl: 34.7
O=[N+]([O-])[C@H]1C[C@@H]2CCC[C@H](OCc3ccncc3)[C@]21Cl: 34.9

**C3H4N2OS**

COc1nncs1: 0.0
Nc1cc(S)no1: 13.4
ONc1ccns1: 74.1